# Geometry, computed (isolated molecules, Å, at the energy minimum)

45
C13H26N4OS
H 0.5726 -2.7282 -2.5292
H -2.1946 -2.6930 3.4446
H -2.6884 -1.0637 2.0175
H -1.1983 1.2117 4.5021
H 2.9941 1.7031 -1.2126
C 1.4482 1.3319 -3.2996
N 1.3382 -1.0754 -3.6848
H -1.3994 -2.3586 4.9847
H 1.0476 1.3014 -4.3129
H -1.4724 2.3944 0.4421
H 0.5305 -0.9031 -4.2685
H -0.9276 -0.1142 5.6269
N -1.8585 -0.6736 3.8561
H -0.2934 0.8333 2.0387
N 0.3102 -0.2178 -1.7060
H -0.2040 -0.8872 1.7026
H 3.4804 1.3088 -4.0537
C -2.1178 -0.2510 2.4762
H 3.0640 2.8253 -3.2476
H 2.7425 -0.5157 -0.9209
H 1.2874 -3.1104 -4.1022
S -3.6186 1.3748 0.8166
C -0.9125 0.1645 4.5743
H -2.2121 1.7560 -1.0286
C -2.0095 1.5431 0.0214
C 0.1482 0.5074 -0.5764
H -0.4517 -0.8068 -1.9939
C -1.4540 -2.0648 3.9369
C 2.9206 1.7476 -3.2260
H -1.7011 -0.5576 -0.2696
H 0.1200 0.0615 4.2127
H 0.8473 2.0133 -2.6996
C 2.8172 -0.1475 -1.9404
C -0.8566 -0.0129 1.6402
C -3.0218 0.9757 2.4735
H -2.5072 1.8483 2.8792
H -3.9021 0.7814 3.0835
C -1.1566 0.2832 0.1700
N 3.4178 1.1806 -1.9719
C 1.3671 -2.4598 -3.2347
O 0.9800 1.3132 -0.1765
H -0.4710 -2.2627 3.4840
H 3.4424 -0.8243 -2.5240
H 2.3196 -2.6658 -2.7505
C 1.4333 -0.0661 -2.6540

Structure: CN[C@]1(NC(=O)[C@@H]2CSC[C@H](N(C)C)C2)CCNC1

39
C11H18FN3O6
H -2.5856 0.3970 1.4936
O -2.1200 -1.0521 -1.2178
C -1.9818 1.1582 -2.0801
H 0.2885 2.8491 -2.8681
H 2.9798 -1.0184 0.2688
O 4.2705 -2.2145 3.4331
H -3.0714 1.2336 -2.0408
H -0.2805 1.3105 -0.2414
C -1.3969 2.2439 -4.0880
H 0.6598 -1.1491 3.0063
H 3.5618 -2.4143 1.1905
C 1.2960 -0.3372 2.6679
H -1.0152 4.0560 -2.9057
H -1.4523 0.4662 2.8494
C -2.0186 -0.2065 2.2085
H -2.2277 0.1891 -4.0292
H -0.7710 2.2458 -4.9761
O 1.5592 -2.3879 0.8562
N -1.1138 -1.1562 1.5768
H -1.6306 -1.8351 1.0352
N 3.1909 -1.6598 3.5598
H -2.7175 -0.7594 2.8304
H 3.4226 -0.0459 2.3096
O 2.5078 -1.6764 4.5714
O -1.3933 2.4085 -1.7431
C -0.7921 2.9925 -2.9100
C 2.6968 -0.8555 2.3813
H -2.3806 2.6412 -4.3366
H 1.2053 -1.2370 -0.8177
C -1.5797 0.0416 -1.1316
F -0.2942 0.2502 -3.4850
C -0.1102 -0.5814 0.7392
N -0.6208 0.3621 -0.2504
C 0.6637 -1.6937 0.0154
O 0.7616 0.2501 1.4878
H -0.0390 -2.4214 -0.3832
C -1.5480 0.8554 -3.5069
H 1.3195 0.4388 3.4281
C 2.7572 -1.6879 1.1023

Structure: CN[C@]1(NC(=O)[C@H]2OCC[C@H]2F)COC[C@H]([N+](=O)[O-])CO1

39
C11H18FN3O6
O 2.7931 0.7233 0.9884
H 3.6478 -0.3055 -0.5930
O -1.4579 -4.4909 -0.4154
C 2.7745 2.3364 -0.7304
H -0.1526 -2.2174 -1.1416
O -0.9981 -0.5090 -1.9507
O -0.0815 2.7040 0.2204
H -1.6420 -0.1123 3.0643
F 2.1561 1.6654 -1.7781
O -2.9421 -4.4156 -1.9968
N 0.1947 0.4722 0.5708
C -1.0113 -1.9061 -1.7371
H -0.7739 1.4159 2.8539
C -1.2058 0.1082 0.4369
H 2.2860 2.6997 1.3300
N -2.2327 -3.8968 -1.1493
H -2.7559 0.1090 -1.0402
H -0.9483 -2.3653 -2.7227
C -2.3445 -1.9679 0.4401
H -1.4943 1.3197 -1.2999
H -2.3692 -2.8481 1.0754
N -2.1048 0.8529 1.2724
H -3.1654 -2.1127 -1.5956
C -1.6776 0.2875 -1.0105
C 0.6312 1.7336 0.4383
H -2.5051 1.4165 3.2307
H 2.6937 3.4019 -0.9238
H 4.7574 2.4629 0.0616
C 2.1323 1.9156 0.5841
H 4.7404 0.1294 0.7398
C -1.7228 0.9011 2.6801
C 3.9132 0.4722 0.1243
O -1.1919 -1.2486 0.8295
H -3.2355 -1.3665 0.6201
H 0.8727 -0.2463 0.7677
H 4.6790 1.6895 -1.5361
C -2.2795 -2.3992 -1.0365
H -2.1589 1.7961 0.9062
C 4.1793 1.7952 -0.5771

Structure: CN[C@]1(NC(=O)[C@H]2OCC[C@H]2F)COC[C@@H]([N+](=O)[O-])CO1

39
C11H18FN3O6
O 0.8163 2.3984 -4.6915
H -1.1255 -2.4094 0.3428
C 0.1392 -0.3802 1.9450
H 0.9733 2.4500 -2.0568
H -1.6614 -4.1612 2.7712
C -1.7432 -2.6579 1.2119
O -2.0518 -1.4666 1.9427
C -0.9799 -3.5376 2.1973
H 2.2503 0.7799 -1.2288
H -0.4308 3.3648 0.9324
C -0.1670 0.9490 -3.1667
C -0.3438 -2.5393 3.1658
C 0.8770 -0.1585 -3.0116
H 1.0299 3.7569 1.8386
H -2.6815 -3.0844 0.8715
H 1.8627 0.2458 -3.2664
N -0.3485 0.2395 0.8573
H 0.6421 -0.9744 -3.6916
O 1.3009 -0.3024 2.3235
C 1.4909 0.1500 -0.7601
H -1.3167 0.0922 0.6212
C -0.0425 2.0676 -2.1382
C -0.9028 -1.1901 2.7236
F -0.7618 -2.8125 4.4622
H 1.9708 -0.4747 -0.0094
H 0.0122 2.4003 2.3505
H -0.2462 -4.1736 1.7093
H 0.7421 -2.5371 3.1738
H -1.1684 0.5296 -3.1315
O -0.5148 1.5700 -0.9012
O 0.8871 -0.6989 -1.7122
C 0.4040 2.9420 1.4855
H 1.9690 1.6972 1.1042
H -1.2026 -0.6017 3.5899
H -0.6927 2.8944 -2.4177
N 1.1968 2.1054 0.5906
C 0.4696 1.0452 -0.0409
O -0.6534 0.9850 -5.4402
N 0.0012 1.4974 -4.5464

Structure: CN[C@]1(NC(=O)[C@H]2OCC[C@@H]2F)COC[C@H]([N+](=O)[O-])CO1

39
C11H18FN3O6
H -1.3831 -2.3245 0.6105
H -2.3342 -0.4800 1.9470
H -0.5288 1.8193 -2.9115
C 3.0739 -1.4662 1.5256
O 1.7532 -2.4565 -0.2407
H 1.2002 -2.1131 2.3017
H 1.0443 -0.8648 -1.3384
C -2.6285 1.6775 -2.5393
F -3.7515 2.4522 -2.8070
N -0.7087 0.2660 0.0213
H -2.7330 0.7377 -3.0728
O 0.9612 -0.2831 1.3830
H -1.9401 4.2659 -1.7473
C -1.6237 -1.2253 2.3161
H 2.9684 -0.8073 -0.5196
C -1.2982 3.3915 -1.6397
H 3.7771 -2.3608 -0.3158
H 3.5378 -2.2999 2.0533
H 1.8904 -0.7005 3.1364
O 4.7536 0.0099 0.8214
H -0.2859 3.7133 -1.4089
C 0.6861 -1.6247 -0.6383
H -0.4469 1.1816 0.3538
N 4.0430 -0.3274 1.7562
C -2.5114 1.4878 -1.0357
H -2.1783 -2.0194 2.8087
C 2.9471 -1.7488 0.0277
N -0.8053 -1.8178 1.2665
O -1.7718 2.5955 -0.5406
C -1.8284 0.1608 -0.7138
H -0.9823 -0.7480 3.0541
C 0.0082 -0.8983 0.5342
H -1.4870 3.0239 -3.7971
C -1.3897 2.4865 -2.8579
H -3.5036 1.4663 -0.5830
O 4.0857 0.1532 2.8755
O -2.3002 -0.8953 -1.1139
C 1.7352 -1.1755 2.1717
H -0.0447 -2.2517 -1.1436

Structure: CN[C@]1(NC(=O)[C@H]2OCC[C@@H]2F)COC[C@@H]([N+](=O)[O-])CO1

36
C13H17ClN4O
H -2.3491 -2.5295 -0.6504
C -0.2631 1.6495 1.9726
H -1.1289 3.3391 4.7444
H -1.4041 5.0504 2.9320
N -0.8355 3.8123 1.4207
N 0.3300 0.2064 0.1536
C 0.1930 0.2995 1.4838
C -0.4935 1.8402 3.3341
N 2.0544 -1.4969 -0.0495
H -0.7628 -2.6458 -3.1295
H 4.0092 -0.9658 0.3948
C -1.2243 -1.6746 -3.2502
N -0.4290 2.5992 1.0568
C 0.8687 -0.6718 -2.0205
H -0.2115 -2.4727 0.7004
C -0.9193 3.0916 3.7144
C -1.0738 4.0459 2.7089
H 0.1143 1.0459 -0.3648
H -0.3357 1.0208 4.0188
H 1.4574 0.2381 -2.1430
H 2.9281 0.4324 0.2976
C -1.6604 -1.6839 -0.6716
H -0.6248 0.4394 -3.2270
C -0.4884 -0.4816 -2.6789
H 3.4527 -0.4055 -1.1727
O 0.4069 -0.6060 2.2827
H 1.9240 -1.7655 0.9180
C -1.7333 -1.0077 -2.0172
C 3.1564 -0.5485 -0.1350
H -1.7852 -1.5337 -4.1607
H 1.4213 -1.4791 -2.5017
C 0.7789 -1.0182 -0.5358
H -1.9993 -0.9746 0.0835
Cl -3.1948 -0.0347 -2.2135
H 0.0674 -2.9761 -0.9599
C -0.2461 -2.1385 -0.3353

Structure: CN[C@]1(NC(=O)c2cccnn2)CC[C@]2(Cl)C[C@@H]2C1